Bonds broken and formed, computed (isolated molecules, 298.15 K, bond dissociation enthalpies in kJ/mol, ±2 kJ/mol)

COc1cocc1C(C)=O + O → COO + CC(=O)c1ccoc1: ΔH 247.4 kJ/mol
  broken: O-C in COc1cocc1C(C)=O 440.5, O-H in O 496.4
  formed: O-O in COO 184.3, C-H in CC(=O)c1ccoc1 505.2